Enthalpies of isomers (calculated, isolated molecules, 298.15 K):

C11H11BO2 (±0.2 kcal/mol):

isomer,relative enthalpy (kcal/mol)
C#CC/C=C\c1cccc(B(O)O)c1,0.0
C#CC/C=C/c1cccc(B(O)O)c1,0.0

C5H6N4O2 (±0.2 kcal/mol):

isomer,relative enthalpy (kcal/mol)
COC(=O)/C=C/c1nnn[nH]1,3.8
COC(=O)/C=C\c1nnn[nH]1,0.0

C9H11ClN2O (±0.6 kcal/mol):

isomer,relative enthalpy (kcal/mol)
NCC/C(=N\O)c1ccc(Cl)cc1,51.1
CC(C)(C)C(=O)c1nccnc1Cl,26.8
CC(C)(C)c1cc(Cl)nc(C=O)n1,19.8
O=C(CCCl)NCc1ccncc1,9.2
CNC(=O)[C@@H](N)c1ccc(Cl)cc1,6.6
CC(=O)NCNc1cccc(Cl)c1,5.2
N[C@@H](Cl)C(=O)NCc1ccccc1,4.8
NCCC(=O)Nc1cccc(Cl)c1,4.3
O=C(NCCl)NCc1ccccc1,1.3
NC(=O)C[C@@H](N)c1ccc(Cl)cc1,0.0